**Computed enthalpies of isomers (isolated molecules, 298.15 K)**

**C11H12 (±0.009 eV)**

isomer	ΔH relative to the lowest isomer listed (eV)
C#C[C@H]1C=CCC[C@H]1C#CC	0.023
C#C[C@H]1C=CCC[C@@H]1C#CC	0.000

**C12H17NO2 (±0.03 eV)**

isomer	ΔH relative to the lowest isomer listed (eV)
CO[C@](O)(CC1CC1)c1ccc(N)cc1	1.226
COCC(=O)Nc1cccc(C(C)C)c1	0.218
COc1ccc(C(C)C)cc1NC(C)=O	0.000

**C10H14O3 (±0.02 eV)**

isomer	ΔH relative to the lowest isomer listed (eV)
O=C(/C=C/[C@H](O)[C@H]1CO1)C1CCC1	3.006
C=C[C@H](OC(=O)CC1CC1)[C@H]1CO1	2.814
C#CCCOC(=O)OCC1CCC1	2.571
C=C[C@H](C[C@@H](C=C)[C@@H]1CO1)C(=O)O	2.165
C=CC[C@H](/C=C\OC(C)=O)OC=C	2.152
C=C(CO/C=C/C1CC1)CC(=O)O	2.121
c1coc(OC[C@H]2CCCOC2)c1	1.894
CC(=O)O/C=C/C=C/C=C/CCO	1.506
CC(=O)C(=O)CCC(=O)C1CCC1	1.238
C=C(C)CC(=O)OC(=O)CC(=C)C	0.773
O=C(O)C[C@H]1CC[C@H](C2CC2)C1=O	0.395
C=C(C)[C@H]1CC[C@H](CC(=O)O)C1=O	0.000